Enthalpies of homolysis, calculated (isolated molecules, 298.15 K, ±0.02 eV):

CC(C)C1C=C(N)C1:

| bond | radicals formed | enthalpy of homolysis (eV) |
| --- | --- | --- |
| C-H | CC(C)C1[C]=C(N)C1 + hydrogen atom ([H]) | 4.905 |
| C-N | CC(C)C1C=[C]C1 + amino radical ([NH2]) | 4.592 |
| C-H | [CH2]C(C)C1C=C(N)C1 + hydrogen atom ([H]) | 4.404 |
| C-H | C[C](C)C1C=C(N)C1 + hydrogen atom ([H]) | 4.200 |
| C-H | CC(C)C1[CH]C(N)=C1 + hydrogen atom ([H]) | 3.972 |
| C-H | CC(C)[C]1C=C(N)C1 + hydrogen atom ([H]) | 3.961 |
| C-C | methyl radical ([CH3]) + C[CH]C1C=C(N)C1 | 3.837 |
| N-H | CC(C)C1C=C([NH])C1 + hydrogen atom ([H]) | 3.744 |
| C-C | isopropyl radical (C[CH]C) + NC1=C[CH]C1 | 3.498 |

CC1C=C(C#N)C1:

| bond | radicals formed | enthalpy of homolysis (eV) |
| --- | --- | --- |
| C-C | CC1C=[C]C1 + [C]#N | 5.824 |
| C-H | CC1[C]=C(C#N)C1 + hydrogen atom ([H]) | 4.889 |
| C-H | [CH2]C1C=C(C#N)C1 + hydrogen atom ([H]) | 4.390 |
| C-H | CC1[CH]C(C#N)=C1 + hydrogen atom ([H]) | 4.029 |
| C-H | C[C]1C=C(C#N)C1 + hydrogen atom ([H]) | 3.661 |
| C-C | methyl radical ([CH3]) + N#CC1=C[CH]C1 | 3.382 |

CC1C=C(C(N)=O)C1:

| bond | radicals formed | enthalpy of homolysis (eV) |
| --- | --- | --- |
| N-H | CC1C=C(C([NH])=O)C1 + hydrogen atom ([H]) | 4.819 |
| C-H | CC1[C]=C(C(N)=O)C1 + hydrogen atom ([H]) | 4.792 |
| C-H | [CH2]C1C=C(C(N)=O)C1 + hydrogen atom ([H]) | 4.382 |
| C-C | CC1C=[C]C1 + N[C]=O | 4.360 |
| C-N | CC1C=C([C]=O)C1 + amino radical ([NH2]) | 4.243 |
| C-H | CC1[CH]C(C(N)=O)=C1 + hydrogen atom ([H]) | 4.005 |
| C-H | C[C]1C=C(C(N)=O)C1 + hydrogen atom ([H]) | 3.702 |
| C-C | methyl radical ([CH3]) + NC(=O)C1=C[CH]C1 | 3.408 |

CC1C=CC1:

| bond | radicals formed | enthalpy of homolysis (eV) |
| --- | --- | --- |
| C-H | CC1[C]=CC1 + hydrogen atom ([H]) | 4.823 |
| C-H | CC1C=[C]C1 + hydrogen atom ([H]) | 4.821 |
| C-H | [CH2]C1C=CC1 + hydrogen atom ([H]) | 4.370 |
| C-H | CC1[CH]C=C1 + hydrogen atom ([H]) | 3.941 |
| C-H | C[C]1C=CC1 + hydrogen atom ([H]) | 3.840 |
| C-C | methyl radical ([CH3]) + [CH]1C=CC1 | 3.507 |